Reaction enthalpies from bond strengths, computed (isolated molecules, 298.15 K, bond dissociation enthalpies in kJ/mol, from a machine-learned potential, ±2 kJ/mol)

CN(C)C=CCN(C)C + [H][H] -> C=CCN(C)C + CNC: ΔH -22 kJ/mol
  broken: C-N in CN(C)C=CCN(C)C 401, H-H in [H][H] 435
  formed: C-H in C=CCN(C)C 465, N-H in CNC 393